Distorted molecules, calculated positions (Å), relaxed positions (Å), forces (kJ/mol/Å, ±0.9) and work on the way back, half of force times distance (kJ/mol). Atoms in the order of the SMILES, hydrogens last

CC#CC[C@](O)(OC)C(F)F

| atom | x (Å) | y (Å) | z (Å) | x0 (Å) | y0 (Å) | z0 (Å) | Fx (kJ/mol/Å) | Fy (kJ/mol/Å) | Fz (kJ/mol/Å) | work (kJ/mol) |
| --- | --- | --- | --- | --- | --- | --- | --- | --- | --- | --- |
| C1 | 1.358 | 2.338 | 2.338 | 1.349 | 2.437 | 2.280 | -188.5 | 20.8 | 288.0 | -6.5 |
| C2 | 1.041 | 1.422 | 1.320 | 1.220 | 1.459 | 1.204 | 116.0 | -194.8 | -258.7 | 21.8 |
| C3 | 1.197 | 0.607 | 0.421 | 1.119 | 0.652 | 0.314 | -104.3 | -31.3 | -184.5 | 13.2 |
| C4 | 0.996 | -0.315 | -0.806 | 0.970 | -0.337 | -0.749 | -274.7 | -254.6 | 1128.4 | 38.5 |
| C5 | -0.390 | -1.005 | -0.704 | -0.338 | -1.120 | -0.646 | 636.6 | -628.4 | 265.5 | 60.4 |
| O6 | -0.431 | -2.033 | -1.686 | -0.356 | -1.971 | -1.753 | 844.4 | 542.5 | -179.1 | 54.5 |
| O7 | -1.455 | -0.451 | -0.632 | -1.480 | -0.318 | -0.573 | -821.3 | 733.6 | -72.9 | 56.9 |
| C8 | -1.694 | 0.698 | -1.687 | -1.618 | 0.635 | -1.615 | -354.3 | -481.2 | 511.2 | 20.1 |
| C9 | -0.433 | -1.871 | 0.949 | -0.405 | -1.925 | 0.653 | -340.3 | -243.9 | -1114.9 | 166.8 |
| F10 | -1.536 | -2.881 | 0.524 | -1.435 | -2.808 | 0.563 | 113.4 | 234.4 | 209.4 | 18.4 |
| F11 | 0.557 | -2.598 | 0.831 | 0.724 | -2.650 | 0.817 | 453.3 | -277.5 | 180.6 | 43.8 |
| H12 | 0.663 | 3.179 | 2.219 | 0.715 | 3.302 | 2.095 | 6.8 | -2.8 | 45.8 | -2.8 |
| H13 | 2.357 | 2.784 | 2.264 | 2.378 | 2.779 | 2.366 | -8.8 | -68.7 | 47.4 | 2.5 |
| H14 | 1.012 | 1.731 | 3.329 | 1.057 | 2.000 | 3.234 | 143.2 | 195.0 | -165.1 | 37.3 |
| H15 | 1.666 | -1.096 | -0.754 | 1.787 | -1.056 | -0.724 | 148.1 | -166.9 | 32.4 | 6.1 |
| H16 | 1.056 | 0.002 | -1.645 | 0.994 | 0.140 | -1.728 | 100.7 | 496.5 | -980.2 | 71.8 |
| H17 | -1.104 | -2.514 | -1.530 | -1.100 | -2.573 | -1.640 | -729.1 | -508.7 | 186.0 | 3.3 |
| H18 | -1.526 | 0.258 | -2.513 | -1.468 | 0.174 | -2.591 | 117.2 | -230.4 | -596.6 | 36.3 |
| H19 | -1.173 | 1.398 | -1.348 | -0.922 | 1.463 | -1.481 | 488.0 | 561.1 | 192.3 | 66.7 |
| H20 | -2.665 | 0.961 | -1.473 | -2.635 | 1.010 | -1.547 | -224.3 | 19.4 | -12.7 | -2.4 |
| H21 | -0.566 | -1.198 | 1.629 | -0.557 | -1.292 | 1.523 | -122.1 | 286.3 | 477.8 | -39.3 |

Sum of the work: 667.4 kJ/mol. Energy above the relaxed shape: 670.5 kJ/mol

C=CC[C@H](C=C)O/C=C\Cc1ccccc1

| atom | x (Å) | y (Å) | z (Å) | x0 (Å) | y0 (Å) | z0 (Å) | Fx (kJ/mol/Å) | Fy (kJ/mol/Å) | Fz (kJ/mol/Å) | work (kJ/mol) |
| --- | --- | --- | --- | --- | --- | --- | --- | --- | --- | --- |
| C1 | -3.660 | 1.041 | 2.946 | -3.660 | 1.041 | 2.946 | 17.7 | 0.4 | 12.9 | 0.0 |
| C2 | -2.569 | 1.008 | 2.183 | -2.569 | 1.008 | 2.183 | -56.5 | -10.3 | -108.9 | 0.0 |
| C3 | -1.172 | 1.030 | 2.616 | -1.174 | 1.041 | 2.725 | -8.8 | 30.6 | 494.8 | 27.1 |
| C4 | -0.388 | -0.221 | 2.394 | -0.388 | -0.221 | 2.394 | 13.3 | -26.1 | -67.0 | 0.0 |
| C5 | 0.986 | -0.187 | 2.986 | 0.986 | -0.187 | 2.986 | -5.8 | 12.0 | 3.0 | 0.0 |
| C6 | 1.425 | -1.061 | 3.888 | 1.425 | -1.061 | 3.888 | 1.7 | 0.0 | 0.0 | 0.0 |
| O7 | -0.319 | -0.281 | 0.964 | -0.319 | -0.281 | 0.964 | 23.7 | -43.9 | -29.1 | 0.0 |
| C8 | 0.113 | -1.474 | 0.463 | 0.113 | -1.474 | 0.463 | 0.9 | 0.8 | -10.2 | 0.0 |
| C9 | -0.016 | -1.775 | -0.828 | -0.016 | -1.775 | -0.828 | 2.0 | -4.0 | -1.7 | 0.0 |
| C10 | -0.638 | -0.866 | -1.846 | -0.638 | -0.866 | -1.846 | -0.4 | 1.4 | 1.6 | 0.0 |
| C11 | 0.392 | -0.170 | -2.706 | 0.392 | -0.170 | -2.706 | -1.0 | -2.1 | 1.2 | 0.0 |
| C12 | 1.344 | 0.664 | -2.116 | 1.344 | 0.664 | -2.116 | -1.5 | -1.0 | -0.7 | 0.0 |
| C13 | 2.296 | 1.309 | -2.892 | 2.296 | 1.309 | -2.892 | 1.8 | 1.6 | -3.3 | 0.0 |
| C14 | 2.315 | 1.128 | -4.274 | 2.315 | 1.128 | -4.274 | 0.0 | -0.6 | 2.9 | 0.0 |
| C15 | 1.375 | 0.297 | -4.868 | 1.375 | 0.297 | -4.868 | 0.2 | 0.9 | -0.4 | 0.0 |
| C16 | 0.419 | -0.346 | -4.086 | 0.419 | -0.346 | -4.086 | 0.5 | 0.6 | 0.3 | 0.0 |
| H17 | -4.650 | 1.007 | 2.514 | -4.650 | 1.007 | 2.514 | 3.1 | 0.7 | -2.4 | 0.0 |
| H18 | -3.590 | 1.106 | 4.024 | -3.590 | 1.106 | 4.024 | 1.6 | 0.2 | 1.1 | 0.0 |
| H19 | -2.668 | 0.942 | 1.107 | -2.668 | 0.942 | 1.107 | -30.9 | -1.8 | -11.4 | 0.0 |
| H20 | -1.194 | 1.161 | 3.809 | -1.194 | 1.161 | 3.809 | 6.7 | -20.8 | -215.3 | 0.0 |
| H21 | -0.625 | 1.890 | 2.306 | -0.625 | 1.890 | 2.306 | 39.1 | 57.0 | -69.8 | 0.0 |
| H22 | -0.931 | -1.097 | 2.763 | -0.931 | -1.097 | 2.763 | -4.0 | 6.2 | 3.1 | 0.0 |
| H23 | 1.626 | 0.617 | 2.639 | 1.626 | 0.617 | 2.639 | 0.6 | 0.2 | 0.0 | 0.0 |
| H24 | 0.795 | -1.870 | 4.236 | 0.795 | -1.870 | 4.236 | -1.7 | -0.9 | 1.1 | 0.0 |
| H25 | 2.418 | -0.990 | 4.309 | 2.418 | -0.990 | 4.309 | -1.5 | -1.3 | -2.1 | 0.0 |
| H26 | 0.588 | -2.142 | 1.171 | 0.588 | -2.142 | 1.171 | 0.1 | -0.4 | 0.8 | 0.0 |
| H27 | 0.396 | -2.719 | -1.160 | 0.396 | -2.719 | -1.160 | -0.7 | 1.1 | 0.4 | 0.0 |
| H28 | -1.311 | -1.436 | -2.488 | -1.311 | -1.436 | -2.488 | 0.4 | 0.1 | -0.3 | 0.0 |
| H29 | -1.239 | -0.117 | -1.327 | -1.239 | -0.117 | -1.327 | -0.2 | 0.0 | -0.8 | 0.0 |
| H30 | 1.332 | 0.799 | -1.042 | 1.332 | 0.799 | -1.042 | 0.1 | -0.2 | 0.8 | 0.0 |
| H31 | 3.027 | 1.954 | -2.423 | 3.027 | 1.954 | -2.423 | -0.5 | -0.1 | 0.1 | 0.0 |
| H32 | 3.058 | 1.630 | -4.877 | 3.058 | 1.630 | -4.877 | 0.2 | 0.1 | -0.7 | 0.0 |
| H33 | 1.383 | 0.148 | -5.939 | 1.383 | 0.148 | -5.939 | -0.1 | 0.1 | -0.2 | 0.0 |
| H34 | -0.315 | -0.990 | -4.555 | -0.315 | -0.990 | -4.555 | 0.1 | -0.3 | 0.2 | 0.0 |

Sum of the work: 27.1 kJ/mol. Energy above the relaxed shape: 28.9 kJ/mol

CC(=O)CCC(=O)/N=C/C(F)F

| atom | x (Å) | y (Å) | z (Å) | x0 (Å) | y0 (Å) | z0 (Å) | Fx (kJ/mol/Å) | Fy (kJ/mol/Å) | Fz (kJ/mol/Å) | work (kJ/mol) |
| --- | --- | --- | --- | --- | --- | --- | --- | --- | --- | --- |
| C1 | -2.792 | -1.741 | 0.558 | -2.773 | -1.770 | 0.552 | -105.0 | -112.2 | 16.2 | 0.6 |
| C2 | -1.675 | -0.812 | 0.413 | -1.661 | -0.777 | 0.370 | -99.4 | 192.1 | -309.5 | 9.3 |
| O3 | -0.647 | -0.899 | 0.985 | -0.633 | -0.836 | 1.013 | 217.2 | -30.8 | 160.0 | 2.8 |
| C4 | -1.836 | 0.317 | -0.710 | -1.865 | 0.301 | -0.672 | -169.1 | -68.2 | 281.8 | 8.4 |
| C5 | -0.647 | 1.196 | -0.762 | -0.653 | 1.206 | -0.772 | 56.7 | -33.7 | -304.9 | 1.2 |
| C6 | 0.618 | 0.367 | -1.191 | 0.561 | 0.405 | -1.179 | -113.8 | 491.6 | 294.2 | 14.3 |
| O7 | 0.578 | -0.441 | -2.006 | 0.523 | -0.516 | -1.956 | -4.7 | -392.1 | -332.0 | 6.5 |
| N8 | 1.814 | 0.913 | -0.674 | 1.778 | 0.893 | -0.658 | 169.8 | -189.9 | 213.8 | 0.6 |
| C9 | 2.414 | 0.195 | 0.263 | 2.338 | 0.244 | 0.274 | -225.0 | 270.3 | -252.8 | 13.8 |
| C10 | 3.656 | 0.713 | 0.829 | 3.642 | 0.746 | 0.814 | 59.4 | 220.8 | -161.0 | 4.4 |
| F11 | 4.570 | -0.246 | 0.746 | 4.563 | -0.246 | 0.746 | 104.5 | -69.1 | 9.7 | -0.4 |
| F12 | 3.502 | 1.036 | 2.118 | 3.490 | 1.061 | 2.125 | -4.6 | 15.1 | 55.0 | 0.4 |
| H13 | -2.840 | -2.360 | -0.355 | -2.876 | -2.359 | -0.360 | -7.0 | 32.1 | 20.5 | 0.1 |
| H14 | -2.582 | -2.426 | 1.381 | -2.553 | -2.426 | 1.387 | -21.5 | 15.4 | 3.1 | -0.3 |
| H15 | -3.770 | -1.241 | 0.679 | -3.720 | -1.257 | 0.715 | 50.7 | -20.9 | -4.4 | 1.4 |
| H16 | -2.108 | -0.166 | -1.626 | -2.067 | -0.186 | -1.627 | -6.4 | -10.9 | -58.2 | 0.0 |
| H17 | -2.725 | 0.896 | -0.317 | -2.760 | 0.871 | -0.413 | 68.6 | -41.9 | -74.2 | 2.9 |
| H18 | -0.863 | 2.016 | -1.519 | -0.809 | 1.974 | -1.532 | 64.5 | -96.9 | 61.7 | 3.4 |
| H19 | -0.461 | 1.676 | 0.125 | -0.455 | 1.709 | 0.172 | 37.9 | 97.2 | 217.6 | 6.8 |
| H20 | 1.951 | -0.638 | 0.702 | 1.921 | -0.655 | 0.725 | -44.1 | -130.5 | 45.5 | 2.3 |
| H21 | 3.980 | 1.640 | 0.211 | 4.009 | 1.617 | 0.276 | -28.7 | -137.6 | 117.8 | 5.0 |

Sum of the work: 83.5 kJ/mol. Energy above the relaxed shape: 85.2 kJ/mol

C#CCC(=S)OCCC=C

| atom | x (Å) | y (Å) | z (Å) | x0 (Å) | y0 (Å) | z0 (Å) | Fx (kJ/mol/Å) | Fy (kJ/mol/Å) | Fz (kJ/mol/Å) | work (kJ/mol) |
| --- | --- | --- | --- | --- | --- | --- | --- | --- | --- | --- |
| C1 | 3.154 | -0.770 | -0.858 | 3.183 | -0.771 | -0.714 | 30.6 | 42.0 | 101.2 | 7.7 |
| C2 | 2.625 | 0.323 | -1.115 | 2.611 | 0.211 | -1.110 | 376.7 | -759.7 | 211.3 | 40.4 |
| C3 | 1.944 | 1.358 | -1.587 | 1.910 | 1.395 | -1.604 | -289.3 | 579.8 | -199.0 | 17.3 |
| C4 | 0.408 | 1.197 | -1.639 | 0.408 | 1.211 | -1.603 | 27.6 | -65.4 | 222.5 | 3.5 |
| S5 | -0.532 | 1.399 | -2.909 | -0.534 | 1.414 | -2.915 | -43.7 | 19.6 | -82.7 | 0.4 |
| O6 | -0.045 | 0.838 | -0.391 | -0.003 | 0.889 | -0.386 | 376.6 | 78.5 | -92.4 | 9.7 |
| C7 | -1.350 | 0.616 | -0.145 | -1.402 | 0.629 | -0.179 | -365.9 | -12.2 | -239.7 | 13.5 |
| C8 | -1.561 | 0.180 | 1.251 | -1.549 | 0.172 | 1.257 | -151.7 | -358.5 | -11.4 | 0.5 |
| C9 | -0.825 | -1.138 | 1.542 | -0.810 | -1.101 | 1.532 | 260.9 | 362.9 | -130.4 | 9.3 |
| C10 | -1.376 | -2.209 | 1.968 | -1.390 | -2.224 | 1.952 | -141.2 | -456.2 | 90.0 | 3.7 |
| H11 | 3.709 | -1.658 | -0.366 | 3.691 | -1.637 | -0.370 | -132.3 | 208.7 | -130.1 | 3.6 |
| H12 | 2.248 | 1.641 | -2.632 | 2.227 | 1.632 | -2.616 | -16.5 | -11.2 | 99.6 | 1.0 |
| H13 | 2.165 | 2.235 | -0.889 | 2.143 | 2.249 | -0.963 | -45.8 | -58.1 | -99.3 | 3.8 |
| H14 | -1.920 | 1.536 | -0.375 | -1.960 | 1.541 | -0.385 | 8.3 | -12.6 | 26.9 | -0.3 |
| H15 | -1.731 | -0.091 | -0.920 | -1.719 | -0.137 | -0.887 | 9.0 | 5.7 | 63.6 | 1.0 |
| H16 | -1.178 | 0.941 | 1.801 | -1.184 | 0.968 | 1.910 | 99.4 | 205.8 | 217.3 | 14.3 |
| H17 | -2.660 | -0.005 | 1.545 | -2.612 | 0.039 | 1.464 | 148.6 | 60.0 | -78.6 | 8.1 |
| H18 | 0.294 | -1.136 | 1.352 | 0.260 | -1.082 | 1.358 | -141.6 | 11.1 | 20.7 | 2.8 |
| H19 | -2.486 | -2.302 | 2.101 | -2.456 | -2.276 | 2.131 | 116.1 | 5.8 | 5.6 | 1.9 |
| H20 | -0.739 | -3.164 | 2.070 | -0.812 | -3.120 | 2.129 | -125.5 | 154.2 | 4.7 | 8.1 |

Sum of the work: 150.4 kJ/mol. Energy above the relaxed shape: 144.2 kJ/mol

O=C(O)C[C@H](O)[C@H](O)[N+](=O)[O-]

| atom | x (Å) | y (Å) | z (Å) | x0 (Å) | y0 (Å) | z0 (Å) | Fx (kJ/mol/Å) | Fy (kJ/mol/Å) | Fz (kJ/mol/Å) | work (kJ/mol) |
| --- | --- | --- | --- | --- | --- | --- | --- | --- | --- | --- |
| O1 | -1.033 | -0.771 | 1.734 | -0.970 | -0.786 | 1.688 | 14.3 | 3.3 | -34.6 | 1.2 |
| C2 | -0.522 | -1.477 | 0.888 | -0.496 | -1.482 | 0.820 | 107.3 | 122.9 | 8.8 | 0.8 |
| O3 | -0.944 | -2.672 | 0.603 | -0.993 | -2.677 | 0.499 | -200.0 | -139.5 | 13.9 | 4.5 |
| C4 | 0.739 | -1.147 | 0.079 | 0.742 | -1.146 | 0.033 | -169.7 | 81.2 | -238.6 | 5.3 |
| C5 | 1.073 | 0.336 | -0.046 | 1.058 | 0.346 | -0.036 | -149.3 | -46.5 | 140.8 | 1.6 |
| O6 | 1.034 | 0.929 | 1.239 | 1.031 | 0.987 | 1.217 | -86.5 | 29.5 | 13.9 | 0.8 |
| C7 | 0.258 | 1.142 | -1.055 | 0.220 | 1.159 | -1.038 | -63.5 | 59.4 | 280.0 | 4.1 |
| O8 | 0.491 | 2.458 | -0.907 | 0.516 | 2.487 | -0.956 | 51.6 | 54.4 | -282.5 | 8.4 |
| N9 | -1.206 | 0.899 | -0.778 | -1.264 | 0.925 | -0.763 | -186.7 | 287.2 | 171.6 | 10.4 |
| O10 | -1.832 | 1.755 | -0.118 | -1.858 | 1.727 | -0.077 | 127.2 | -75.5 | -48.5 | -1.6 |
| O11 | -1.746 | -0.062 | -1.226 | -1.730 | -0.108 | -1.233 | -19.9 | -224.0 | -108.4 | 5.4 |
| H12 | -1.832 | -2.782 | 1.052 | -1.769 | -2.816 | 1.057 | 131.5 | 5.0 | -46.2 | 3.9 |
| H13 | 0.646 | -1.539 | -0.984 | 0.660 | -1.576 | -0.963 | -0.4 | -0.6 | 139.9 | 1.5 |
| H14 | 1.563 | -1.569 | 0.541 | 1.569 | -1.645 | 0.541 | 141.9 | -115.5 | 90.9 | 4.8 |
| H15 | 2.069 | 0.452 | -0.313 | 2.078 | 0.452 | -0.410 | 174.9 | -0.1 | -89.2 | 5.1 |
| H16 | 0.188 | 0.649 | 1.661 | 0.253 | 0.650 | 1.689 | 61.2 | 17.4 | -23.5 | 1.7 |
| H17 | 0.320 | 0.867 | -2.045 | 0.357 | 0.807 | -2.056 | 67.1 | -68.7 | -201.7 | 4.4 |
| H18 | 0.515 | 2.736 | -0.025 | 0.599 | 2.694 | -0.015 | -1.0 | 10.1 | 213.6 | 0.8 |

Sum of the work: 63.1 kJ/mol. Energy above the relaxed shape: 62.3 kJ/mol